# Tautomeric equilibria, computed (isolated molecules, 298.15 K, ±0.3 to 0.9 kcal/mol)

tautomer A,tautomer B,ΔH (A to B) (kcal/mol),ΔG (A to B) (kcal/mol)
NCCC=CC=C(O)O,NCCC=CCC(=O)O,-22.5,-20.5
N=C1N=CC(=O)CN1,Nc1ncc(O)cn1,-22.7,-22.4
NC1=NCC(=O)C=N1,Nc1ncc(O)cn1,-18.7,-18.1
CC(O)=CC(N)c1ccc(C)cc1,CC(=O)CC(N)c1ccc(C)cc1,-7.7,-8.8
C=C(O)CC(N)c1ccc(C)cc1,CC(=O)CC(N)c1ccc(C)cc1,-10.6,-11.8
COC(O)=C(O)C(=O)OCC(C)C,COC(=O)C(O)C(=O)OCC(C)C,-14.1,-14.5
COC(O)C(=O)C(=O)OCC(C)C,COC(=O)C(O)C(=O)OCC(C)C,-18.7,-18.4
COC(=O)C(=O)C(O)OCC(C)C,COC(=O)C(O)C(=O)OCC(C)C,-18.7,-18.3
COC(=O)C(O)=C(O)OCC(C)C,COC(=O)C(O)C(=O)OCC(C)C,-14.1,-14.6
NCc1cc(=O)nn[nH]1,NCc1cc(O)nnn1,-2.7,-2.5
NCC1=NN=NC(=O)C1,NCc1cc(O)nnn1,-22.2,-21.6
NCc1cc(=O)[nH]nn1,NCc1cc(O)nnn1,5.0,4.9
O=S(=O)(NCS)C1=CC=CC(=S)C1,O=S(=O)(NCS)c1cccc(S)c1,-22.8,-23.1
NC1(NO)CC1(C(=O)C1=NNC(=CCO)N1)S(N)(=O)=O,NC1(NO)CC1(C(=O)c1nc(CCO)n[nH]1)S(N)(=O)=O,-30.5,-29.2
NC1(NO)CC1(C(=O)C1N=NC(CCO)=N1)S(N)(=O)=O,NC1(NO)CC1(C(=O)c1nc(CCO)n[nH]1)S(N)(=O)=O,-32.0,-31.9
NC1(NO)CC1(C(O)=c1nnc(=CCO)[nH]1)S(N)(=O)=O,NC1(NO)CC1(C(=O)c1nc(CCO)n[nH]1)S(N)(=O)=O,-44.3,-42.1
NC1(NO)CC1(C(=O)C1=NC(=CCO)NN1)S(N)(=O)=O,NC1(NO)CC1(C(=O)c1nc(CCO)n[nH]1)S(N)(=O)=O,-37.6,-36.7
Fc1ccc(=S)[nH]c1,Fc1ccc(S)nc1,-4.2,-4.6
c1nc2c([nH]1)CCSC2,c1nc2c([nH]1)CSCC2,0.6,0.6
O=CCC1CCC1,OC=CC1CCC1,8.3,8.4
CC1C=C(O)N(C=O)CC1,CC1CCN(C=O)C(=O)C1,-16.1,-16.7
CC(C)C(=O)C=C(O)CCl,CC(C)C(=O)CC(=O)CCl,2.9,2.1
CC(C)=C(O)C=C(O)CCl,CC(C)C(=O)CC(=O)CCl,-14.2,-13.9
CC(C)C(=O)CC(O)=CCl,CC(C)C(=O)CC(=O)CCl,-8.1,-8.8
CC(C)=C(O)CC(O)=CCl,CC(C)C(=O)CC(=O)CCl,-17.0,-17.1